Conformers, calculated (isolated molecules, atoms numbered as in the SMILES, hydrogens last, ±0.4 kJ/mol)

**CS(=O)(=O)c1cc(Cc2ccccc2)ccn1**

conformer: shape | ΔE (kJ/mol)
1: C1-S2-C5-C6 137°; C6-C7-C8-C9 -129°; C7-C8-C9-C10 -119° | 0.0
2: C1-S2-C5-C6 136°; C6-C7-C8-C9 110°; C7-C8-C9-C10 108° | 0.4
3: C1-S2-C5-C6 135°; C6-C7-C8-C9 -96°; C7-C8-C9-C10 -100° | 0.6
4: C1-S2-C5-C6 -139°; C6-C7-C8-C9 -99°; C7-C8-C9-C10 -102° | 0.9
5: C1-S2-C5-C6 131°; C6-C7-C8-C9 -84°; C7-C8-C9-C10 -90° | 1.0

**NC/C=C/C=C/C=C/OC(F)(F)F**

1: H14-N1-C2-C3 66°; N1-C2-C3-C4 -124°; C3-C4-C5-C6 180°; C5-C6-C7-C8 180°; C7-C8-O9-C10 -180° | 0.0
2: H14-N1-C2-C3 59°; N1-C2-C3-C4 0°; C3-C4-C5-C6 -180°; C5-C6-C7-C8 180°; C7-C8-O9-C10 -179° | 0.5
3: H14-N1-C2-C3 -175°; N1-C2-C3-C4 6°; C3-C4-C5-C6 180°; C5-C6-C7-C8 180°; C7-C8-O9-C10 180° | 0.8
4: H14-N1-C2-C3 -64°; N1-C2-C3-C4 -116°; C3-C4-C5-C6 180°; C5-C6-C7-C8 -179°; C7-C8-O9-C10 0° | 5.6
5: H14-N1-C2-C3 59°; N1-C2-C3-C4 0°; C3-C4-C5-C6 -180°; C5-C6-C7-C8 -180°; C7-C8-O9-C10 0° | 5.8

**NC/C=C/C=C/C=C\OC(F)(F)F**

1: H14-N1-C2-C3 -67°; N1-C2-C3-C4 125°; C3-C4-C5-C6 180°; C5-C6-C7-C8 180°; C7-C8-O9-C10 -176° | 0.0
2: H14-N1-C2-C3 -53°; N1-C2-C3-C4 116°; C3-C4-C5-C6 -180°; C5-C6-C7-C8 180°; C7-C8-O9-C10 -180° | 0.5
3: H14-N1-C2-C3 68°; N1-C2-C3-C4 7°; C3-C4-C5-C6 -180°; C5-C6-C7-C8 180°; C7-C8-O9-C10 178° | 1.1
4: H14-N1-C2-C3 -177°; N1-C2-C3-C4 -123°; C3-C4-C5-C6 -180°; C5-C6-C7-C8 -180°; C7-C8-O9-C10 179° | 6.9
5: H14-N1-C2-C3 -67°; N1-C2-C3-C4 126°; C3-C4-C5-C6 -28°; C5-C6-C7-C8 180°; C7-C8-O9-C10 -179° | 13.1

**NC/C=C/C=C\C=C\OC(F)(F)F**

1: H14-N1-C2-C3 67°; N1-C2-C3-C4 -125°; C3-C4-C5-C6 -180°; C5-C6-C7-C8 -180°; C7-C8-O9-C10 -179° | 0.0
2: H14-N1-C2-C3 -59°; N1-C2-C3-C4 0°; C3-C4-C5-C6 180°; C5-C6-C7-C8 -180°; C7-C8-O9-C10 -179° | 0.3
3: H14-N1-C2-C3 -177°; N1-C2-C3-C4 -123°; C3-C4-C5-C6 -180°; C5-C6-C7-C8 180°; C7-C8-O9-C10 180° | 6.8
4: H14-N1-C2-C3 -59°; N1-C2-C3-C4 1°; C3-C4-C5-C6 174°; C5-C6-C7-C8 -43°; C7-C8-O9-C10 -176° | 11.6
5: H14-N1-C2-C3 66°; N1-C2-C3-C4 -121°; C3-C4-C5-C6 175°; C5-C6-C7-C8 -42°; C7-C8-O9-C10 -178° | 11.9